Conformers (computed, isolated molecules, atoms numbered as in the SMILES, hydrogens last, machine-learned potential, ±0.004 eV)

O/N=C\[C@@H]1CC[C@](CCCc2nccc(Cl)n2)(C(F)F)C1:

{"conformer": "1", "shape": "H22-O1-N2-C3 179°; N2-C3-C4-C5 -160°; C6-C7-C8-C9 67°; C7-C8-C9-C10 180°; C8-C9-C10-C11 -177°", "energy_above_the_lowest_ev": 0.000}
{"conformer": "2", "shape": "H22-O1-N2-C3 178°; N2-C3-C4-C5 -158°; C6-C7-C8-C9 -174°; C7-C8-C9-C10 -173°; C8-C9-C10-C11 -65°", "energy_above_the_lowest_ev": 0.007}
{"conformer": "3", "shape": "H22-O1-N2-C3 -179°; N2-C3-C4-C5 -91°; C6-C7-C8-C9 -60°; C7-C8-C9-C10 174°; C8-C9-C10-C11 177°", "energy_above_the_lowest_ev": 0.012}
{"conformer": "4", "shape": "H22-O1-N2-C3 179°; N2-C3-C4-C5 -159°; C6-C7-C8-C9 -173°; C7-C8-C9-C10 -170°; C8-C9-C10-C11 -179°", "energy_above_the_lowest_ev": 0.030}
{"conformer": "5", "shape": "H22-O1-N2-C3 180°; N2-C3-C4-C5 -127°; C6-C7-C8-C9 -56°; C7-C8-C9-C10 167°; C8-C9-C10-C11 180°", "energy_above_the_lowest_ev": 0.060}

CN(C[SiH3])C(=O)CC(=O)O:

{"conformer": "1", "shape": "C1-N2-C3-Si4 91°; C1-N2-C5-O6 -179°; N2-C5-C7-C8 174°; C5-C7-C8-O9 -175°; C7-C8-O10-H21 -2°; hydrogen bond O10-H···O6 1.64 Å", "energy_above_the_lowest_ev": 0.000}
{"conformer": "2", "shape": "C1-N2-C3-Si4 87°; C1-N2-C5-O6 0°; N2-C5-C7-C8 170°; C5-C7-C8-O9 -172°; C7-C8-O10-H21 -2°; hydrogen bond O10-H···O6 1.64 Å", "energy_above_the_lowest_ev": 0.021}
{"conformer": "3", "shape": "C1-N2-C3-Si4 93°; C1-N2-C5-O6 2°; N2-C5-C7-C8 -144°; C5-C7-C8-O9 152°; C7-C8-O10-H21 8°; hydrogen bond O10-H···O6 1.69 Å", "energy_above_the_lowest_ev": 0.053}
{"conformer": "4", "shape": "C1-N2-C3-Si4 -83°; C1-N2-C5-O6 171°; N2-C5-C7-C8 77°; C5-C7-C8-O9 -14°; C7-C8-O10-H21 180°", "energy_above_the_lowest_ev": 0.092}

CCN[C@@]1(CCN)[C@@H](F)C[C@H](C(F)(F)F)[C@]1(O)OC(F)(F)F:

{"conformer": "1", "shape": "C1-C2-N3-C4 -125°; C2-N3-C4-C5 -49°; N3-C4-C5-C6 -42°; C4-C5-C6-N7 -66°; C5-C6-N7-H33 -71°; hydrogen bond O17-H···N7 1.73 Å", "energy_above_the_lowest_ev": 0.000}
{"conformer": "2", "shape": "C1-C2-N3-C4 174°; C2-N3-C4-C5 28°; N3-C4-C5-C6 67°; C4-C5-C6-N7 89°; C5-C6-N7-H33 -177°; hydrogen bond O17-H···N3 1.86 Å", "energy_above_the_lowest_ev": 0.083}
{"conformer": "3", "shape": "C1-C2-N3-C4 81°; C2-N3-C4-C5 14°; N3-C4-C5-C6 74°; C4-C5-C6-N7 -166°; C5-C6-N7-H33 58°; hydrogen bond O17-H···N3 1.90 Å", "energy_above_the_lowest_ev": 0.254}
{"conformer": "4", "shape": "C1-C2-N3-C4 174°; C2-N3-C4-C5 31°; N3-C4-C5-C6 175°; C4-C5-C6-N7 -77°; C5-C6-N7-H33 171°; hydrogen bond O17-H···N3 1.70 Å", "energy_above_the_lowest_ev": 0.286}
{"conformer": "5", "shape": "C1-C2-N3-C4 175°; C2-N3-C4-C5 -43°; N3-C4-C5-C6 -54°; C4-C5-C6-N7 -68°; C5-C6-N7-H33 -176°; hydrogen bond N3-H···O17 2.17 Å; hydrogen bond O17-H···N7 1.75 Å", "energy_above_the_lowest_ev": 0.339}

CON(C(=O)Oc1ccnc(B(O)O)n1)c1nnon1:

{"conformer": "1", "shape": "C1-O2-N3-C4 102°; O2-N3-C4-O5 -18°; N3-C4-O6-C7 -178°; C4-O6-C7-C8 35°; N10-C11-B12-O13 0°", "energy_above_the_lowest_ev": 0.000}
{"conformer": "2", "shape": "C1-O2-N3-C4 97°; O2-N3-C4-O5 169°; N3-C4-O6-C7 -180°; C4-O6-C7-C8 -47°; N10-C11-B12-O13 -179°", "energy_above_the_lowest_ev": 0.004}
{"conformer": "3", "shape": "C1-O2-N3-C4 92°; O2-N3-C4-O5 -12°; N3-C4-O6-C7 172°; C4-O6-C7-C8 -38°; N10-C11-B12-O13 0°", "energy_above_the_lowest_ev": 0.025}
{"conformer": "4", "shape": "C1-O2-N3-C4 99°; O2-N3-C4-O5 168°; N3-C4-O6-C7 -175°; C4-O6-C7-C8 41°; N10-C11-B12-O13 0°", "energy_above_the_lowest_ev": 0.031}
{"conformer": "5", "shape": "C1-O2-N3-C4 -87°; O2-N3-C4-O5 2°; N3-C4-O6-C7 148°; C4-O6-C7-C8 145°; N10-C11-B12-O13 1°", "energy_above_the_lowest_ev": 0.037}

C#C[C@@H](C#N)C[C@H]1CO1:

{"conformer": "1", "shape": "C2-C3-C6-C7 175°; C3-C6-C7-C8 -138°", "energy_above_the_lowest_ev": 0.000}
{"conformer": "2", "shape": "C2-C3-C6-C7 175°; C3-C6-C7-C8 93°", "energy_above_the_lowest_ev": 0.039}
{"conformer": "3", "shape": "C2-C3-C6-C7 -63°; C3-C6-C7-C8 94°", "energy_above_the_lowest_ev": 0.047}
{"conformer": "4", "shape": "C2-C3-C6-C7 62°; C3-C6-C7-C8 92°", "energy_above_the_lowest_ev": 0.062}
{"conformer": "5", "shape": "C2-C3-C6-C7 62°; C3-C6-C7-C8 -156°", "energy_above_the_lowest_ev": 0.094}

16
C#C[C@@H](C#N)C[C@H]1CO1 conformer 1, 0.000 eV
C 2.157 -1.989 1.833
C 1.515 -1.496 0.943
C 0.722 -0.866 -0.114
C 0.000 -1.880 -0.898
N -0.611 -2.642 -1.517
C -0.270 0.166 0.459
C -0.984 0.890 -0.643
C -1.222 2.328 -0.572
O -0.166 1.803 -1.381
H 2.731 -2.432 2.608
H 1.392 -0.342 -0.799
H 0.299 0.877 1.056
H -0.982 -0.342 1.110
H -1.641 0.292 -1.265
H -0.895 2.874 0.304
H -2.046 2.760 -1.125

16
C#C[C@@H](C#N)C[C@H]1CO1 conformer 2, 0.039 eV
C 3.208 1.116 -0.729
C 2.038 1.027 -0.465
C 0.622 0.887 -0.119
C -0.224 1.077 -1.310
N -0.914 1.194 -2.229
C 0.332 -0.479 0.531
C -1.093 -0.579 0.993
C -2.129 -1.147 0.134
O -1.578 -1.897 1.223
H 4.239 1.202 -0.969
H 0.357 1.677 0.587
H 0.541 -1.276 -0.183
H 1.011 -0.598 1.374
H -1.397 0.139 1.748
H -3.158 -0.841 0.264
H -1.855 -1.502 -0.851

16
C#C[C@@H](C#N)C[C@H]1CO1 conformer 3, 0.047 eV
C -1.036 -1.732 -1.698
C -0.564 -1.504 -0.615
C -0.016 -1.210 0.713
C 1.414 -1.559 0.773
N 2.542 -1.799 0.845
C -0.227 0.262 1.120
C 0.485 1.223 0.213
C -0.198 1.825 -0.929
O 0.022 2.571 0.273
H -1.447 -1.941 -2.654
H -0.524 -1.842 1.443
H 0.129 0.390 2.143
H -1.295 0.476 1.101
H 1.565 1.128 0.172
H -1.230 1.560 -1.119
H 0.379 2.154 -1.782

16
C#C[C@@H](C#N)C[C@H]1CO1 conformer 4, 0.062 eV
C -1.331 0.496 -2.539
C -1.142 0.621 -1.357
C -0.892 0.742 0.082
C -2.132 1.079 0.796
N -3.091 1.328 1.390
C -0.278 -0.542 0.673
C 1.052 -0.847 0.046
C 2.290 -0.346 0.640
O 1.896 -1.712 0.800
H -1.507 0.394 -3.581
H -0.195 1.568 0.244
H -0.145 -0.412 1.746
H -0.968 -1.370 0.515
H 1.043 -1.053 -1.018
H 3.161 -0.193 0.017
H 2.238 0.248 1.545

FC(F)[C@H]1CC[C@@H](C(F)(F)F)CC1:

{"conformer": "1", "shape": "F1-C2-C4-C5 59°; C6-C7-C8-F9 -178°; C2 on C4 axial; C8 on C7 equatorial", "energy_above_the_lowest_ev": 0.000}
{"conformer": "2", "shape": "F1-C2-C4-C5 176°; C6-C7-C8-F9 -176°; C2 on C4 equatorial; C8 on C7 axial", "energy_above_the_lowest_ev": 0.038}
{"conformer": "3", "shape": "F1-C2-C4-C5 173°; C6-C7-C8-F9 -62°", "energy_above_the_lowest_ev": 0.172}
{"conformer": "4", "shape": "F1-C2-C4-C5 -179°; C6-C7-C8-F9 66°", "energy_above_the_lowest_ev": 0.183}